Conformers of C=C(C)C/C(O)=C/B(O)O (computed, gas phase, atoms numbered as in the SMILES, hydrogens last, ±0.1 kcal/mol)

conformer,shape,relative energy (kcal/mol)
1,C1-C2-C4-C5 124°; C2-C4-C5-O6 -61°; C4-C5-O6-H18 180°; C5-C7-B8-O9 0°; C7-B8-O9-H20 180°; hydrogen bond O6-H···O9 1.85 Å,0.00
2,C1-C2-C4-C5 121°; C2-C4-C5-O6 86°; C4-C5-O6-H18 -178°; C5-C7-B8-O9 179°; C7-B8-O9-H20 0°; hydrogen bond O6-H···O10 1.83 Å,0.29
3,C1-C2-C4-C5 122°; C2-C4-C5-O6 93°; C4-C5-O6-H18 -178°; C5-C7-B8-O9 -179°; C7-B8-O9-H20 1°; hydrogen bond O6-H···O10 1.84 Å,0.30
4,C1-C2-C4-C5 123°; C2-C4-C5-O6 -63°; C4-C5-O6-H18 -180°; C5-C7-B8-O9 179°; C7-B8-O9-H20 -180°; hydrogen bond O6-H···O10 1.87 Å,3.36